Enthalpies of isomers (calculated, isolated molecules, 298.15 K, machine-learned potential, ±0.3 kcal/mol):

**C14H16O2**

isomer: ΔH relative to the lowest isomer listed (kcal/mol)
- C=CO[C@H](/C=C\C(=C)C)Oc1ccccc1: 2.7
- C=CO[C@H](/C=C/C(=C)C)Oc1ccccc1: 0.0

**C6H11NO3**

- NCC(=O)/C=C\[C@H](O)CO: 19.3
- COC[C@H](O)[C@@H](O)CC#N: 16.4
- CN(C)[C@H](O)/C=C/C(=O)O: 8.2
- N#CCC[C@H](O)[C@@H](O)CO: 7.2
- NC(=O)/C=C\[C@H](O)CCO: 0.0

**C9H13F3O2**

- COC[C@H]1CCC=C[C@H]1OC(F)(F)F: 0.7
- COC[C@H]1CCC=C[C@@H]1OC(F)(F)F: 0.0